## Computed enthalpies of homolysis (gas phase, 298.15 K, machine-learned potential, ±1.8 kJ/mol)

### CC(C)C1CC1O

| bond | radicals formed | enthalpy of homolysis (kJ/mol) |
| --- | --- | --- |
| C-C | [CH3] + C[CH]C1CC1O | 362 |
| C-C | C[CH]C + OC1[CH]C1 | 407 |
| C-O | CC(C)C1[CH]C1 + [OH] | 430 |
| C-H | [CH2]C(C)C1CC1O + [H] | 426 |
| C-H | C[C](C)C1CC1O + [H] | 401 |
| C-H | CC(C)[C]1CC1O + [H] | 445 |
| C-H | CC(C)C1[CH]C1O + [H] | 456 |
| C-H | CC(C)C1C[C]1O + [H] | 429 |
| O-H | CC(C)C1CC1[O] + [H] | 383 |

### CC(C)C1CC1c1ccccc1

| bond | radicals formed | enthalpy of homolysis (kJ/mol) |
| --- | --- | --- |
| C-C | [CH3] + C[CH]C1CC1c1ccccc1 | 362 |
| C-C | C[CH]C + [CH]1CC1c1ccccc1 | 407 |
| C-C | CC(C)C1[CH]C1 + [c]1ccccc1 | 473 |
| C-H | [CH2]C(C)C1CC1c1ccccc1 + [H] | 426 |
| C-H | C[C](C)C1CC1c1ccccc1 + [H] | 399 |
| C-H | CC(C)[C]1CC1c1ccccc1 + [H] | 446 |
| C-H | CC(C)C1[CH]C1c1ccccc1 + [H] | 453 |
| C-H | CC(C)C1C[C]1c1ccccc1 + [H] | 409 |
| C-H | CC(C)C1CC1c1[c]cccc1 + [H] | 469 |
| C-H | CC(C)C1CC1c1c[c]ccc1 + [H] | 470 |
| C-H | CC(C)C1CC1c1cc[c]cc1 + [H] | 473 |

### CC1CC1B(O)O

| bond | radicals formed | enthalpy of homolysis (kJ/mol) |
| --- | --- | --- |
| C-C | [CH3] + OB(O)C1[CH]C1 | 411 |
| C-B | CC1[CH]C1 + O[B]O | 478 |
| B-O | CC1CC1[B]O + [OH] | 620 |
| C-H | [CH2]C1CC1B(O)O + [H] | 411 |
| C-H | C[C]1CC1B(O)O + [H] | 443 |
| C-H | CC1[CH]C1B(O)O + [H] | 466 |
| C-H | CC1C[C]1B(O)O + [H] | 431 |
| O-H | CC1CC1B([O])O + [H] | 476 |

### CC1CC1Br

| bond | radicals formed | enthalpy of homolysis (kJ/mol) |
| --- | --- | --- |
| C-C | [CH3] + BrC1[CH]C1 | 410 |
| C-Br | CC1[CH]C1 + [Br] | 326 |
| C-H | [CH2]C1CC1Br + [H] | 413 |
| C-H | C[C]1CC1Br + [H] | 436 |
| C-H | CC1[CH]C1Br + [H] | 451 |
| C-H | CC1C[C]1Br + [H] | 439 |

### CC1CC1CCO

| bond | radicals formed | enthalpy of homolysis (kJ/mol) |
| --- | --- | --- |
| C-C | [CH3] + OCCC1[CH]C1 | 413 |
| C-C | CC1[CH]C1 + [CH2]CO | 415 |
| C-C | [CH2]C1CC1C + [CH2]O | 351 |
| C-O | [CH2]CC1CC1C + [OH] | 396 |
| C-H | [CH2]C1CC1CCO + [H] | 410 |
| C-H | C[C]1CC1CCO + [H] | 446 |
| C-H | CC1[CH]C1CCO + [H] | 458 |
| C-H | CC1C[C]1CCO + [H] | 445 |
| C-H | CC1CC1[CH]CO + [H] | 407 |
| C-H | CC1CC1C[CH]O + [H] | 401 |
| O-H | CC1CC1CC[O] + [H] | 441 |

### CCC1CC1C(C)(C)C

| bond | radicals formed | enthalpy of homolysis (kJ/mol) |
| --- | --- | --- |
| C-C | [CH3] + [CH2]C1CC1C(C)(C)C | 363 |
| C-C | [CH2]C + CC(C)(C)C1[CH]C1 | 409 |
| C-C | CCC1[CH]C1 + C[C](C)C | 399 |
| C-C | CCC1CC1[C](C)C + [CH3] | 357 |
| C-H | [CH2]CC1CC1C(C)(C)C + [H] | 424 |
| C-H | C[CH]C1CC1C(C)(C)C + [H] | 405 |
| C-H | CC[C]1CC1C(C)(C)C + [H] | 442 |
| C-H | CCC1[CH]C1C(C)(C)C + [H] | 453 |
| C-H | CCC1C[C]1C(C)(C)C + [H] | 442 |
| C-H | [CH2]C(C)(C)C1CC1CC + [H] | 429 |

### CCC1CC1CCO

| bond | radicals formed | enthalpy of homolysis (kJ/mol) |
| --- | --- | --- |
| C-C | [CH3] + [CH2]C1CC1CCO | 363 |
| C-C | [CH2]C + OCCC1[CH]C1 | 412 |
| C-C | CCC1[CH]C1 + [CH2]CO | 417 |
| C-C | [CH2]C1CC1CC + [CH2]O | 353 |
| C-O | [CH2]CC1CC1CC + [OH] | 397 |
| C-H | [CH2]CC1CC1CCO + [H] | 428 |
| C-H | C[CH]C1CC1CCO + [H] | 405 |
| C-H | CC[C]1CC1CCO + [H] | 445 |
| C-H | CCC1[CH]C1CCO + [H] | 460 |
| C-H | CCC1C[C]1CCO + [H] | 446 |
| C-H | CCC1CC1[CH]CO + [H] | 412 |
| C-H | CCC1CC1C[CH]O + [H] | 402 |
| O-H | CCC1CC1CC[O] + [H] | 441 |

### CCC1CC1CN

| bond | radicals formed | enthalpy of homolysis (kJ/mol) |
| --- | --- | --- |
| C-C | [CH3] + [CH2]C1CC1CN | 363 |
| C-C | [CH2]C + NCC1[CH]C1 | 411 |
| C-C | CCC1[CH]C1 + [CH2]N | 384 |
| C-N | [CH2]C1CC1CC + [NH2] | 347 |
| C-H | [CH2]CC1CC1CN + [H] | 425 |
| C-H | C[CH]C1CC1CN + [H] | 406 |
| C-H | CC[C]1CC1CN + [H] | 444 |
| C-H | CCC1[CH]C1CN + [H] | 455 |
| C-H | CCC1C[C]1CN + [H] | 447 |
| C-H | CCC1CC1[CH]N + [H] | 382 |
| N-H | CCC1CC1C[NH] + [H] | 418 |